**Isomers, calculated (isolated molecules, 298.15 K)**

**C10H19NO (±0.9 kJ/mol)**

{"isomer": "CO[C@]12CCCC[C@H](CN)[C@H]1C2", "delta_h_relative_to_the_lowest_isomer_listed_kj_per_mol": 0.0}
{"isomer": "CO[C@]12CCCC[C@@H](CN)[C@H]1C2", "delta_h_relative_to_the_lowest_isomer_listed_kj_per_mol": 10.8}
{"isomer": "CO[C@]12CCCC[C@@H](CN)[C@@H]1C2", "delta_h_relative_to_the_lowest_isomer_listed_kj_per_mol": 51.2}
{"isomer": "CO[C@]12CCCC[C@H](CN)[C@@H]1C2", "delta_h_relative_to_the_lowest_isomer_listed_kj_per_mol": 54.9}

**C5H5N3O3 (±2 kJ/mol)**

{"isomer": "O=C(O)c1ccnc(NO)n1", "delta_h_relative_to_the_lowest_isomer_listed_kj_per_mol": 0.0}
{"isomer": "O=[N+]([O-])[C@H](O)c1ncccn1", "delta_h_relative_to_the_lowest_isomer_listed_kj_per_mol": 188.2}
{"isomer": "CC(=O)c1cc([N+](=O)[O-])[nH]n1", "delta_h_relative_to_the_lowest_isomer_listed_kj_per_mol": 229.5}

**C14H18O2 (±3 kJ/mol)**

{"isomer": "C=C(C)[C@H](CCc1ccccc1)OC(C)=O", "delta_h_relative_to_the_lowest_isomer_listed_kj_per_mol": 0.0}
{"isomer": "C=C(CO/C=C\\C(C)C)Oc1ccccc1", "delta_h_relative_to_the_lowest_isomer_listed_kj_per_mol": 177.2}
{"isomer": "C=C(CO/C=C\\CC)c1ccc(OC)cc1", "delta_h_relative_to_the_lowest_isomer_listed_kj_per_mol": 181.0}
{"isomer": "C=C(COC)CO/C=C\\c1ccc(C)cc1", "delta_h_relative_to_the_lowest_isomer_listed_kj_per_mol": 186.8}
{"isomer": "C=C(COC)CO/C=C\\Cc1ccccc1", "delta_h_relative_to_the_lowest_isomer_listed_kj_per_mol": 208.3}

**C10H14O2 (±0.9 kJ/mol)**

{"isomer": "CC(=O)C/C=C\\[C@H]1C[C@@H]1C(C)=O", "delta_h_relative_to_the_lowest_isomer_listed_kj_per_mol": 0.0}
{"isomer": "CC(=O)C/C=C/[C@H]1C[C@H]1C(C)=O", "delta_h_relative_to_the_lowest_isomer_listed_kj_per_mol": 0.7}
{"isomer": "CC(=O)C/C=C/[C@H]1C[C@@H]1C(C)=O", "delta_h_relative_to_the_lowest_isomer_listed_kj_per_mol": 1.6}
{"isomer": "CC(=O)C/C=C\\[C@H]1C[C@H]1C(C)=O", "delta_h_relative_to_the_lowest_isomer_listed_kj_per_mol": 2.0}

**C6H10ClFN2O2 (±0.9 kJ/mol)**

{"isomer": "NN[C@]1(Cl)C[C@H](F)C[C@H]1C(=O)O", "delta_h_relative_to_the_lowest_isomer_listed_kj_per_mol": 0.0}
{"isomer": "NN[C@]1(Cl)C[C@@H](F)C[C@@H]1C(=O)O", "delta_h_relative_to_the_lowest_isomer_listed_kj_per_mol": 2.4}
{"isomer": "NN[C@]1(Cl)C[C@H](F)C[C@@H]1C(=O)O", "delta_h_relative_to_the_lowest_isomer_listed_kj_per_mol": 6.0}
{"isomer": "NN[C@]1(Cl)C[C@@H](F)C[C@H]1C(=O)O", "delta_h_relative_to_the_lowest_isomer_listed_kj_per_mol": 7.4}

**C13H18N2O2S (±1.2 kJ/mol)**

{"isomer": "S[C@]12CCCC[C@H](Oc3ccncc3)[C@H]1ONC2", "delta_h_relative_to_the_lowest_isomer_listed_kj_per_mol": 0.0}
{"isomer": "S[C@]12CCCC[C@@H](Oc3ccncc3)[C@H]1ONC2", "delta_h_relative_to_the_lowest_isomer_listed_kj_per_mol": 2.2}
{"isomer": "S[C@]12CCCC[C@@H](Oc3ccncc3)[C@@H]1ONC2", "delta_h_relative_to_the_lowest_isomer_listed_kj_per_mol": 6.4}
{"isomer": "S[C@]12CCCC[C@H](Oc3ccncc3)[C@@H]1ONC2", "delta_h_relative_to_the_lowest_isomer_listed_kj_per_mol": 12.6}

**C10H11NS (±2 kJ/mol)**

{"isomer": "CCc1cc2cccc(S)c2[nH]1", "delta_h_relative_to_the_lowest_isomer_listed_kj_per_mol": 0.0}
{"isomer": "CCc1ccc2c(S)c[nH]c2c1", "delta_h_relative_to_the_lowest_isomer_listed_kj_per_mol": 12.5}
{"isomer": "C#Cc1cccc(NCSC)c1", "delta_h_relative_to_the_lowest_isomer_listed_kj_per_mol": 218.4}
{"isomer": "C=C[C@H](C#CC)S/C=C/CC#N", "delta_h_relative_to_the_lowest_isomer_listed_kj_per_mol": 341.2}

**C8H18BNO3 (±1 kJ/mol)**

{"isomer": "COB(O)[C@]1(OC)CC[C@@H]1N(C)C", "delta_h_relative_to_the_lowest_isomer_listed_kj_per_mol": 0.0}
{"isomer": "COB(O)[C@]1(OC)CC[C@H]1N(C)C", "delta_h_relative_to_the_lowest_isomer_listed_kj_per_mol": 41.8}